## Bonds broken and formed, computed (isolated molecules, 298.15 K, bond dissociation enthalpies in kcal/mol, ±0.5 kcal/mol)

NC(=O)c1ncc(O)cn1 + hydrogen bromide (Br) -> Oc1cnc(Br)nc1 + formamide (NC=O): ΔH 13.0 kcal/mol
  broken: C-C in NC(=O)c1ncc(O)cn1 97.8, Br-H in hydrogen bromide (Br) 87.2
  formed: C-Br in Oc1cnc(Br)nc1 78.2, C-H in formamide (NC=O) 93.8

NCc1cnc(Cc2ccccc2)nc1 + chloromethane (CCl) -> methane (C) + NCc1cnc(C(Cl)c2ccccc2)nc1: ΔH -2.6 kcal/mol
  broken: H-C in NCc1cnc(Cc2ccccc2)nc1 82.6, C-Cl in chloromethane (CCl) 83.6
  formed: H-C in methane (C) 104.7, C-Cl in NCc1cnc(C(Cl)c2ccccc2)nc1 64.1

NCc1cnc(Cl)nc1 + bromine (BrBr) -> NCBr + Clc1ncc(Br)cn1: ΔH -6.2 kcal/mol
  broken: C-C in NCc1cnc(Cl)nc1 98.3, Br-Br in bromine (BrBr) 46.0
  formed: C-Br in NCBr 68.1, C-Br in Clc1ncc(Br)cn1 82.4